Electron affinities of radicals (calculated, isolated molecules, 298.15 K, from a machine-learned potential, ±0.5 kcal/mol):

radical: anion; electron affinity (kcal/mol)
C=CCOCOC[S]: C=CCOCOC[S-]; 53.3